## Calculated conformers (isolated molecules, atoms numbered as in the SMILES, hydrogens last, ±0.4 kJ/mol)

### O=C(O)CC(=O)CCC(=O)C(=O)O

| conformer | shape | energy above the lowest (kJ/mol) |
| --- | --- | --- |
| 1 | O1-C2-O3-H14 1°; O1-C2-C4-C5 -1°; C2-C4-C5-O6 -122°; C4-C5-C7-C8 163°; C5-C7-C8-C9 -65°; hydrogen bond O13-H···O10 2.02 Å | 0.0 |
| 2 | O1-C2-O3-H14 -1°; O1-C2-C4-C5 -4°; C2-C4-C5-O6 124°; C4-C5-C7-C8 -159°; C5-C7-C8-C9 66°; hydrogen bond O13-H···O10 2.03 Å | 0.1 |
| 3 | O1-C2-O3-H14 0°; O1-C2-C4-C5 7°; C2-C4-C5-O6 108°; C4-C5-C7-C8 165°; C5-C7-C8-C9 45°; hydrogen bond O13-H···O10 1.99 Å | 0.7 |
| 4 | O1-C2-O3-H14 175°; O1-C2-C4-C5 -159°; C2-C4-C5-O6 -23°; C4-C5-C7-C8 162°; C5-C7-C8-C9 -65°; hydrogen bond O3-H···O6 1.77 Å; hydrogen bond O13-H···O10 2.05 Å | 1.7 |
| 5 | O1-C2-O3-H14 1°; O1-C2-C4-C5 -135°; C2-C4-C5-O6 83°; C4-C5-C7-C8 178°; C5-C7-C8-C9 66°; hydrogen bond O13-H···O10 2.02 Å | 4.8 |

### O=C(O)CC(=O)CCC(=O)C1CC1

| conformer | shape | energy above the lowest (kJ/mol) |
| --- | --- | --- |
| 1 | O1-C2-O3-H14 0°; O1-C2-C4-C5 2°; C2-C4-C5-O6 122°; C4-C5-C7-C8 -136°; C5-C7-C8-C9 63° | 0.0 |
| 2 | O1-C2-O3-H14 -3°; O1-C2-C4-C5 102°; C2-C4-C5-O6 -10°; C4-C5-C7-C8 145°; C5-C7-C8-C9 -64° | 4.1 |
| 3 | O1-C2-O3-H14 0°; O1-C2-C4-C5 -145°; C2-C4-C5-O6 105°; C4-C5-C7-C8 -134°; C5-C7-C8-C9 63° | 6.1 |
| 4 | O1-C2-O3-H14 0°; O1-C2-C4-C5 -11°; C2-C4-C5-O6 -88°; C4-C5-C7-C8 -75°; C5-C7-C8-C9 80° | 6.7 |
| 5 | O1-C2-O3-H14 0°; O1-C2-C4-C5 4°; C2-C4-C5-O6 104°; C4-C5-C7-C8 172°; C5-C7-C8-C9 176° | 7.7 |

### O=C(O)CC(=O)CCC(=O)CCO

| conformer | shape | energy above the lowest (kJ/mol) |
| --- | --- | --- |
| 1 | O1-C2-O3-H14 -172°; O1-C2-C4-C5 141°; C2-C4-C5-O6 52°; C4-C5-C7-C8 39°; C5-C7-C8-C9 46°; hydrogen bond O3-H···O6 1.82 Å; hydrogen bond O13-H···O1 1.90 Å | 0.0 |
| 2 | O1-C2-O3-H14 0°; O1-C2-C4-C5 11°; C2-C4-C5-O6 104°; C4-C5-C7-C8 179°; C5-C7-C8-C9 64°; hydrogen bond O13-H···O10 2.16 Å | 7.6 |
| 3 | O1-C2-O3-H14 0°; O1-C2-C4-C5 -5°; C2-C4-C5-O6 -104°; C4-C5-C7-C8 -164°; C5-C7-C8-C9 -172°; hydrogen bond O13-H···O10 2.15 Å | 14.3 |
| 4 | O1-C2-O3-H14 0°; O1-C2-C4-C5 5°; C2-C4-C5-O6 104°; C4-C5-C7-C8 169°; C5-C7-C8-C9 178°; hydrogen bond O13-H···O10 2.14 Å | 14.5 |
| 5 | O1-C2-O3-H14 -1°; O1-C2-C4-C5 -132°; C2-C4-C5-O6 -123°; C4-C5-C7-C8 -175°; C5-C7-C8-C9 -176°; hydrogen bond O13-H···O10 2.16 Å | 19.1 |

### O=C(O)CC(=O)CCC(=O)[N+](=O)[O-]

| conformer | shape | energy above the lowest (kJ/mol) |
| --- | --- | --- |
| 1 | O1-C2-O3-H14 0°; O1-C2-C4-C5 -3°; C2-C4-C5-O6 -119°; C4-C5-C7-C8 171°; C5-C7-C8-C9 -66° | 0.0 |
| 2 | O1-C2-O3-H14 -1°; O1-C2-C4-C5 73°; C2-C4-C5-O6 110°; C4-C5-C7-C8 169°; C5-C7-C8-C9 -67° | 2.8 |
| 3 | O1-C2-O3-H14 0°; O1-C2-C4-C5 -11°; C2-C4-C5-O6 -108°; C4-C5-C7-C8 -164°; C5-C7-C8-C9 -40° | 3.2 |
| 4 | O1-C2-O3-H14 3°; O1-C2-C4-C5 -92°; C2-C4-C5-O6 -9°; C4-C5-C7-C8 172°; C5-C7-C8-C9 -67° | 4.8 |
| 5 | O1-C2-O3-H14 0°; O1-C2-C4-C5 7°; C2-C4-C5-O6 105°; C4-C5-C7-C8 168°; C5-C7-C8-C9 175° | 5.5 |

### O=C(O)CC(=O)CCC(=O)[SiH3]

| conformer | shape | energy above the lowest (kJ/mol) |
| --- | --- | --- |
| 1 | O1-C2-O3-H12 -175°; O1-C2-C4-C5 162°; C2-C4-C5-O6 18°; C4-C5-C7-C8 -147°; C5-C7-C8-C9 63°; hydrogen bond O3-H···O6 1.74 Å | 0.0 |
| 2 | O1-C2-O3-H12 0°; O1-C2-C4-C5 1°; C2-C4-C5-O6 123°; C4-C5-C7-C8 -139°; C5-C7-C8-C9 64° | 0.9 |
| 3 | O1-C2-O3-H12 0°; O1-C2-C4-C5 10°; C2-C4-C5-O6 108°; C4-C5-C7-C8 178°; C5-C7-C8-C9 66° | 3.8 |

### O=C(O)CCC(=O)B(O)O

| conformer | shape | energy above the lowest (kJ/mol) |
| --- | --- | --- |
| 1 | O1-C2-O3-H11 1°; O1-C2-C4-C5 21°; C2-C4-C5-C6 -50°; C4-C5-C6-O7 149°; C5-C6-B8-O9 175°; hydrogen bond O9-H···O7 2.23 Å | 0.0 |
| 2 | O1-C2-O3-H11 0°; O1-C2-C4-C5 103°; C2-C4-C5-C6 -179°; C4-C5-C6-O7 -108°; C5-C6-B8-O9 2°; hydrogen bond O10-H···O7 2.28 Å | 9.5 |
| 3 | O1-C2-O3-H11 0°; O1-C2-C4-C5 37°; C2-C4-C5-C6 -50°; C4-C5-C6-O7 155°; C5-C6-B8-O9 -27° | 34.2 |